## Reaction enthalpies from bond strengths, computed (isolated molecules, 298.15 K, bond dissociation enthalpies in kcal/mol, ±0.5 kcal/mol)

CC(C)C1CCC(S)C1 + ammonia, N → CC(C)C1CCC(N)C1 + hydrogen sulfide, S: ΔH 4.4 kcal/mol
  broken: C-S in CC(C)C1CCC(S)C1 71.6, N-H in ammonia, N 107.2
  formed: C-N in CC(C)C1CCC(N)C1 83.5, S-H in hydrogen sulfide, S 90.9

CCc1ccc(C(F)(F)F)nn1 + chlorine, ClCl → FC(F)(F)c1ccc(CCl)nn1 + chloromethane, CCl: ΔH -18.0 kcal/mol
  broken: C-C in CCc1ccc(C(F)(F)F)nn1 79.9, Cl-Cl in chlorine, ClCl 57.8
  formed: C-Cl in FC(F)(F)c1ccc(CCl)nn1 72.1, C-Cl in chloromethane, CCl 83.6

CC(=O)C=C(C)CCl + water, O → CC(=O)C=C(C)CO + hydrogen chloride, Cl: ΔH 3.3 kcal/mol
  broken: C-Cl in CC(=O)C=C(C)CCl 67.0, O-H in water, O 118.6
  formed: C-O in CC(=O)C=C(C)CO 79.3, Cl-H in hydrogen chloride, Cl 103.0